# Conformers of C#CC[C@]12OCC[C@@H]1[C@@H](O)CCS2, calculated (gas phase, atoms numbered as in the SMILES, hydrogens last, machine-learned potential, ±0.4 kJ/mol)

| conformer | shape | relative energy (kJ/mol) |
| --- | --- | --- |
| 1 | C2-C3-C4-O5 62°; C8-C9-O10-H23 -66°; C3 on C4 axial; O5 on C4 equatorial; C7 on C8 equatorial; O10 on C9 equatorial | 0.0 |
| 2 | C2-C3-C4-O5 -54°; C8-C9-O10-H23 176°; C3 on C4 axial; O5 on C4 equatorial; C7 on C8 equatorial; O10 on C9 equatorial | 2.5 |
| 3 | C2-C3-C4-O5 -178°; C8-C9-O10-H23 178°; C3 on C4 axial; O5 on C4 equatorial; C7 on C8 equatorial; O10 on C9 equatorial | 4.0 |
| 4 | C2-C3-C4-O5 59°; C8-C9-O10-H23 -59° | 8.7 |
| 5 | C2-C3-C4-O5 177°; C8-C9-O10-H23 -177° | 11.9 |